# Tautomers, computed (gas phase, 298.15 K, ±2 kJ/mol)

tautomer A,tautomer B,ΔH (A to B) (kJ/mol),ΔG (A to B) (kJ/mol)
O=C(O)CC(=O)SCc1ccco1,O=C(O)C=C(O)SCc1ccco1,19,24
O=C(O)CC(=O)SCc1ccco1,O=C(C=C(O)O)SCc1ccco1,25,30